Enthalpies of homolysis, calculated (gas phase, 298.15 K, some bonds left out, ±0.02 eV)

N#CCC(CCC(=O)O)C(=O)O

bond	radicals formed	enthalpy of homolysis (eV)
C-C	[C]#N + [CH2]C(CCC(=O)O)C(=O)O	5.199
O-H	N#CCC(CCC(=O)O)C([O])=O + hydrogen atom ([H])	4.787
C-O	N#CCC(CC[C]=O)C(=O)O + hydroxyl radical ([OH])	4.774
O-H	N#CCC(CCC([O])=O)C(=O)O + hydrogen atom ([H])	4.755
C-O	N#CCC([C]=O)CCC(=O)O + hydroxyl radical ([OH])	4.711
C-H	N#CCC([CH]CC(=O)O)C(=O)O + hydrogen atom ([H])	4.338
C-H	N#CCC(C[CH]C(=O)O)C(=O)O + hydrogen atom ([H])	4.059
C-H	N#C[CH]C(CCC(=O)O)C(=O)O + hydrogen atom ([H])	4.034
C-C	[CH2]CC(CC#N)C(=O)O + O=[C]O	3.973
C-H	N#CC[C](CCC(=O)O)C(=O)O + hydrogen atom ([H])	3.963
C-C	N#CC[CH]CCC(=O)O + O=[C]O	3.931
C-C	[CH2]C(CC#N)C(=O)O + [CH2]C(=O)O	3.722
C-C	N#CC[CH]C(=O)O + [CH2]CC(=O)O	3.641
C-C	[CH2]C#N + O=C(O)[CH]CCC(=O)O	3.228

N#CCC(C[SiH3])C(=O)O

bond	radicals formed	enthalpy of homolysis (eV)
C-C	[C]#N + [CH2]C(C[SiH3])C(=O)O	5.259
O-H	N#CCC(C[SiH3])C([O])=O + hydrogen atom ([H])	4.808
C-O	N#CCC([C]=O)C[SiH3] + hydroxyl radical ([OH])	4.743
C-H	N#CCC([CH][SiH3])C(=O)O + hydrogen atom ([H])	4.268
C-H	N#C[CH]C(C[SiH3])C(=O)O + hydrogen atom ([H])	4.070
Si-H	N#CCC(C[SiH2])C(=O)O + hydrogen atom ([H])	4.019
C-H	N#CC[C](C[SiH3])C(=O)O + hydrogen atom ([H])	3.907
C-C	N#CC[CH]C[SiH3] + O=[C]O	3.850
C-Si	[CH2]C(CC#N)C(=O)O + [SiH3]	3.726
C-C	N#CC[CH]C(=O)O + [CH2][SiH3]	3.536
C-C	[CH2]C#N + O=C(O)[CH]C[SiH3]	3.125

N#CCC(N)C(=O)O

bond	radicals formed	enthalpy of homolysis (eV)
C-C	[C]#N + [CH2]C(N)C(=O)O	5.234
C-O	N#CCC(N)[C]=O + hydroxyl radical ([OH])	4.739
N-H	N#CCC([NH])C(=O)O + hydrogen atom ([H])	4.443
C-H	N#C[CH]C(N)C(=O)O + hydrogen atom ([H])	4.071
C-C	N#CC[CH]N + O=[C]O	3.650
C-N	N#CC[CH]C(=O)O + amino radical ([NH2])	3.564
C-H	N#CC[C](N)C(=O)O + hydrogen atom ([H])	3.439
C-C	[CH2]C#N + N[CH]C(=O)O	2.727

N#CCCC(C(=O)O)C(=O)O

bond	radicals formed	enthalpy of homolysis (eV)
C-C	[C]#N + [CH2]CC(C(=O)O)C(=O)O	5.250
O-H	N#CCCC(C([O])=O)C(=O)O + hydrogen atom ([H])	4.811
C-O	N#CCCC([C]=O)C(=O)O + hydroxyl radical ([OH])	4.776
C-H	N#CC[CH]C(C(=O)O)C(=O)O + hydrogen atom ([H])	4.400
C-H	N#C[CH]CC(C(=O)O)C(=O)O + hydrogen atom ([H])	4.071
C-H	N#CCC[C](C(=O)O)C(=O)O + hydrogen atom ([H])	3.846
C-C	[CH2]C#N + [CH2]C(C(=O)O)C(=O)O	3.645
C-C	N#CCC[CH]C(=O)O + O=[C]O	3.601
C-C	[CH2]CC#N + O=C(O)[CH]C(=O)O	3.593

N#CCCC(CCO)C(=O)O

bond	radicals formed	enthalpy of homolysis (eV)
C-C	[C]#N + [CH2]CC(CCO)C(=O)O	5.243
O-H	N#CCCC(CCO)C([O])=O + hydrogen atom ([H])	4.757
C-O	N#CCCC([C]=O)CCO + hydroxyl radical ([OH])	4.726
O-H	N#CCCC(CC[O])C(=O)O + hydrogen atom ([H])	4.539
C-H	N#CCCC([CH]CO)C(=O)O + hydrogen atom ([H])	4.330
C-H	N#CC[CH]C(CCO)C(=O)O + hydrogen atom ([H])	4.330
C-H	N#CCCC(C[CH]O)C(=O)O + hydrogen atom ([H])	4.102
C-O	[CH2]CC(CCC#N)C(=O)O + hydroxyl radical ([OH])	4.052
C-H	N#C[CH]CC(CCO)C(=O)O + hydrogen atom ([H])	3.998
C-H	N#CCC[C](CCO)C(=O)O + hydrogen atom ([H])	3.914
C-C	N#CCC[CH]CCO + O=[C]O	3.913
C-C	[CH2]C(CCC#N)C(=O)O + [CH2]O	3.786
C-C	N#CCC[CH]C(=O)O + [CH2]CO	3.611
C-C	[CH2]C#N + [CH2]C(CCO)C(=O)O	3.587
C-C	[CH2]CC#N + O=C(O)[CH]CCO	3.579

N#Cc1ccc(C(CN)C(=O)O)cc1

bond	radicals formed	enthalpy of homolysis (eV)
C-C	[C]#N + NCC(C(=O)O)c1cc[c]cc1	5.801
C-H	N#Cc1[c]cc(C(CN)C(=O)O)cc1 + hydrogen atom ([H])	4.966
C-H	N#Cc1c[c]c(C(CN)C(=O)O)cc1 + hydrogen atom ([H])	4.889
O-H	N#Cc1ccc(C(CN)C([O])=O)cc1 + hydrogen atom ([H])	4.808
C-O	N#Cc1ccc(C([C]=O)CN)cc1 + hydroxyl radical ([OH])	4.784
N-H	N#Cc1ccc(C(C[NH])C(=O)O)cc1 + hydrogen atom ([H])	4.380
C-C	N#Cc1cc[c]cc1 + NC[CH]C(=O)O	4.209
C-H	N#Cc1ccc(C([CH]N)C(=O)O)cc1 + hydrogen atom ([H])	4.010
C-N	[CH2]C(C(=O)O)c1ccc(C#N)cc1 + amino radical ([NH2])	3.816
C-H	N#Cc1ccc([C](CN)C(=O)O)cc1 + hydrogen atom ([H])	3.775
C-C	N#Cc1ccc([CH]CN)cc1 + O=[C]O	3.482
C-C	N#Cc1ccc([CH]C(=O)O)cc1 + [CH2]N	2.934